# Computed conformers (gas phase, atoms numbered as in the SMILES, hydrogens last, ±0.004 eV)

## C#Cc1[nH]ncc1[P@@](C)COCN(C)c1ccc(S)c(CO)c1

conformer: shape | ΔE (eV)
1: C6-C7-P8-C9 6°; C7-P8-C10-O11 -72°; P8-C10-O11-C12 140°; C10-O11-C12-N13 -77°; O11-C12-N13-C14 101°; hydrogen bond O22-H···N5 1.96 Å | 0.000
2: C6-C7-P8-C9 24°; C7-P8-C10-O11 -16°; P8-C10-O11-C12 -74°; C10-O11-C12-N13 -173°; O11-C12-N13-C14 61°; hydrogen bond O22-H···N5 1.91 Å | 0.044
3: C6-C7-P8-C9 121°; C7-P8-C10-O11 94°; P8-C10-O11-C12 -66°; C10-O11-C12-N13 -61°; O11-C12-N13-C14 -51° | 0.222
4: C6-C7-P8-C9 5°; C7-P8-C10-O11 -175°; P8-C10-O11-C12 172°; C10-O11-C12-N13 -60°; O11-C12-N13-C14 104° | 0.341
5: C6-C7-P8-C9 -10°; C7-P8-C10-O11 74°; P8-C10-O11-C12 -175°; C10-O11-C12-N13 -61°; O11-C12-N13-C14 119° | 0.344

## C#Cc1[nH]nnc1C(=O)O[C@@H]1C[C@@H](NN)[C@@H](F)C[C@@]1(CO)SC

1: N6-C7-C8-O9 9°; C7-C8-O10-C11 179°; C8-O10-C11-C12 -139°; C12-C13-N14-N15 -174°; C13-N14-N15-H31 -38°; O10 on C11 axial; N14 on C13 equatorial; F17 on C16 axial; C20 on C19 equatorial; S22 on C19 axial; hydrogen bond O21-H···O9 1.94 Å | 0.000
2: N6-C7-C8-O9 175°; C7-C8-O10-C11 -179°; C8-O10-C11-C12 -81°; C12-C13-N14-N15 -67°; C13-N14-N15-H31 -33°; O10 on C11 equatorial; N14 on C13 axial; F17 on C16 equatorial; C20 on C19 axial; S22 on C19 equatorial | 0.020
3: N6-C7-C8-O9 9°; C7-C8-O10-C11 -174°; C8-O10-C11-C12 -145°; C12-C13-N14-N15 -62°; C13-N14-N15-H31 -83°; O10 on C11 axial; N14 on C13 equatorial; F17 on C16 axial; C20 on C19 equatorial; S22 on C19 axial | 0.048
4: N6-C7-C8-O9 19°; C7-C8-O10-C11 -177°; C8-O10-C11-C12 -82°; C12-C13-N14-N15 -159°; C13-N14-N15-H31 34°; O10 on C11 equatorial; N14 on C13 axial; F17 on C16 equatorial; C20 on C19 axial; S22 on C19 equatorial | 0.065
5: N6-C7-C8-O9 -169°; C7-C8-O10-C11 -174°; C8-O10-C11-C12 -81°; C12-C13-N14-N15 -66°; C13-N14-N15-H31 -33°; O10 on C11 equatorial; N14 on C13 axial; F17 on C16 equatorial; C20 on C19 axial; S22 on C19 equatorial | 0.095

## C#Cc1[nH]nnc1C(=O)O[C@@H]1C[C@@H](NN)[C@@H](F)C[C@]1(CO)SC

1: N6-C7-C8-O9 -178°; C7-C8-O10-C11 -176°; C8-O10-C11-C12 -131°; C12-C13-N14-N15 -60°; C13-N14-N15-H31 -149°; O10 on C11 axial; N14 on C13 equatorial; F17 on C16 axial; C20 on C19 axial; S22 on C19 equatorial | 0.000
2: N6-C7-C8-O9 -178°; C7-C8-O10-C11 -176°; C8-O10-C11-C12 -131°; C12-C13-N14-N15 -63°; C13-N14-N15-H31 34°; O10 on C11 axial; N14 on C13 equatorial; F17 on C16 axial; C20 on C19 axial; S22 on C19 equatorial | 0.008
3: N6-C7-C8-O9 176°; C7-C8-O10-C11 -172°; C8-O10-C11-C12 -138°; C12-C13-N14-N15 -169°; C13-N14-N15-H31 -153°; O10 on C11 axial; N14 on C13 equatorial; F17 on C16 axial; C20 on C19 axial; S22 on C19 equatorial | 0.057
4: N6-C7-C8-O9 5°; C7-C8-O10-C11 -175°; C8-O10-C11-C12 -88°; C12-C13-N14-N15 -154°; C13-N14-N15-H31 -173°; O10 on C11 equatorial; N14 on C13 axial; F17 on C16 equatorial; C20 on C19 equatorial; S22 on C19 axial | 0.097
5: N6-C7-C8-O9 176°; C7-C8-O10-C11 174°; C8-O10-C11-C12 -89°; C12-C13-N14-N15 69°; C13-N14-N15-H31 -154° | 0.145

## C#Cc1[nH]nnc1C(=O)O[C@@H]1C[C@@H](NN)[C@H](F)C[C@@]1(CO)SC

1: N6-C7-C8-O9 -171°; C7-C8-O10-C11 -176°; C8-O10-C11-C12 -80°; C12-C13-N14-N15 -160°; C13-N14-N15-H31 -89°; O10 on C11 equatorial; N14 on C13 axial; F17 on C16 axial; C20 on C19 axial; S22 on C19 equatorial | 0.000
2: N6-C7-C8-O9 -170°; C7-C8-O10-C11 -163°; C8-O10-C11-C12 -134°; C12-C13-N14-N15 -66°; C13-N14-N15-H31 -87°; O10 on C11 equatorial; N14 on C13 axial; F17 on C16 axial; C20 on C19 axial; S22 on C19 equatorial; hydrogen bond O21-H···N6 2.30 Å | 0.029
3: N6-C7-C8-O9 6°; C7-C8-O10-C11 -177°; C8-O10-C11-C12 -82°; C12-C13-N14-N15 -166°; C13-N14-N15-H31 86°; O10 on C11 equatorial; N14 on C13 axial; F17 on C16 axial; C20 on C19 axial; S22 on C19 equatorial | 0.055
4: N6-C7-C8-O9 179°; C7-C8-O10-C11 -180°; C8-O10-C11-C12 -83°; C12-C13-N14-N15 -60°; C13-N14-N15-H31 89°; O10 on C11 equatorial; N14 on C13 axial; F17 on C16 axial; C20 on C19 axial; S22 on C19 equatorial | 0.126
5: N6-C7-C8-O9 -173°; C7-C8-O10-C11 -173°; C8-O10-C11-C12 -98°; C12-C13-N14-N15 -170°; C13-N14-N15-H31 86°; O10 on C11 equatorial; N14 on C13 axial; F17 on C16 axial; C20 on C19 axial; S22 on C19 equatorial | 0.137

## C#Cc1[nH]nnc1C(=O)O[C@@H]1C[C@H](NN)[C@@H](F)C[C@]1(CO)SC

1: N6-C7-C8-O9 -179°; C7-C8-O10-C11 179°; C8-O10-C11-C12 -84°; C12-C13-N14-N15 -69°; C13-N14-N15-H31 -94°; O10 on C11 equatorial; N14 on C13 equatorial; F17 on C16 equatorial; C20 on C19 equatorial; S22 on C19 axial | 0.000
2: N6-C7-C8-O9 -172°; C7-C8-O10-C11 -170°; C8-O10-C11-C12 -134°; C12-C13-N14-N15 71°; C13-N14-N15-H31 -152°; O10 on C11 equatorial; N14 on C13 equatorial; F17 on C16 equatorial; C20 on C19 equatorial; S22 on C19 axial | 0.084
3: N6-C7-C8-O9 -173°; C7-C8-O10-C11 -170°; C8-O10-C11-C12 -134°; C12-C13-N14-N15 170°; C13-N14-N15-H31 30°; O10 on C11 equatorial; N14 on C13 equatorial; F17 on C16 equatorial; C20 on C19 equatorial; S22 on C19 axial | 0.128
4: N6-C7-C8-O9 -179°; C7-C8-O10-C11 -171°; C8-O10-C11-C12 -135°; C12-C13-N14-N15 151°; C13-N14-N15-H31 -100°; O10 on C11 equatorial; N14 on C13 equatorial; F17 on C16 equatorial; C20 on C19 equatorial; S22 on C19 axial | 0.244
5: N6-C7-C8-O9 6°; C7-C8-O10-C11 -174°; C8-O10-C11-C12 -92°; C12-C13-N14-N15 153°; C13-N14-N15-H31 -98°; O10 on C11 equatorial; N14 on C13 equatorial; F17 on C16 equatorial; C20 on C19 equatorial; S22 on C19 axial | 0.262

## C#Cc1c(B(O)O)cc(CCO)c2noc(C(F)F)c12

1: C3-C4-B5-O6 -2°; C4-B5-O6-H22 0°; C4-B5-O7-H23 -180°; C8-C9-C10-C11 -96°; C9-C10-C11-O12 -53° | 0.000
2: C3-C4-B5-O6 1°; C4-B5-O6-H22 0°; C4-B5-O7-H23 180°; C8-C9-C10-C11 106°; C9-C10-C11-O12 -179° | 0.032
3: C3-C4-B5-O6 -27°; C4-B5-O6-H22 4°; C4-B5-O7-H23 -6°; C8-C9-C10-C11 102°; C9-C10-C11-O12 -64° | 0.179
4: C3-C4-B5-O6 -26°; C4-B5-O6-H22 5°; C4-B5-O7-H23 -7°; C8-C9-C10-C11 98°; C9-C10-C11-O12 -64° | 0.230
5: C3-C4-B5-O6 163°; C4-B5-O6-H22 -4°; C4-B5-O7-H23 4°; C8-C9-C10-C11 108°; C9-C10-C11-O12 -178° | 0.235